## Vibrations (computed, isolated molecules, harmonic)

### C=C[C@H]1CCC[C@H]2[C@H]1[C@H](NC)OC[C@H](C#N)[C@@]2(N)NO, C14H24N4O2

Vibrational wavenumbers, cm⁻¹: 44, 64, 80, 93, 115, 125, 135, 144, 163, 174, 192, 213, 227, 231, 275, 282, 293, 314, 327, 338, 345, 357, 369, 396, 402, 437, 460, 465, 485, 524, 552, 584, 612, 633, 696, 716, 739, 767, 771, 815, 855, 877, 892, 897, 903, 915, 933, 936, 969, 993, 997, 1016, 1028, 1035, 1056, 1076, 1083, 1088, 1100, 1113, 1121, 1130, 1147, 1152, 1180, 1186, 1193, 1210, 1229, 1247, 1254, 1266, 1300, 1314, 1319, 1333, 1339, 1344, 1356, 1365, 1368, 1378, 1381, 1383, 1393, 1405, 1413, 1424, 1446, 1458, 1460, 1485, 1490, 1494, 1498, 1502, 1508, 1512, 1529, 1647, 1689, 2289, 2964, 2967, 2993, 3000, 3017, 3018, 3029, 3042, 3043, 3056, 3075, 3088, 3096, 3098, 3133, 3140, 3149, 3175, 3236, 3463, 3491, 3546, 3580, 3834
Zero-point energy: 241.7 kcal/mol
Entropy at 298.15 K (vibrations below 60 cm^-1 counted as 60): 590.2 J/(mol K)
Rotational constants (GHz): 0.406, 0.334, 0.275

### C=C[C@H]1CCC[C@H]2[C@@H]1[C@H](NC)OC[C@@H](C#N)[C@@]2(N)NO, C14H24N4O2

Vibrational wavenumbers, cm⁻¹: 48, 64, 74, 88, 117, 127, 135, 160, 163, 174, 214, 215, 222, 252, 264, 279, 285, 294, 319, 325, 348, 354, 365, 397, 420, 443, 458, 499, 537, 562, 572, 578, 624, 663, 677, 694, 733, 778, 791, 812, 846, 874, 881, 903, 917, 933, 941, 967, 980, 988, 1006, 1013, 1023, 1046, 1054, 1056, 1071, 1082, 1091, 1101, 1127, 1137, 1148, 1155, 1168, 1170, 1191, 1205, 1225, 1250, 1265, 1288, 1294, 1306, 1317, 1325, 1329, 1342, 1352, 1360, 1373, 1377, 1382, 1392, 1396, 1404, 1416, 1420, 1431, 1458, 1464, 1488, 1496, 1497, 1500, 1504, 1511, 1516, 1534, 1658, 1686, 2288, 3009, 3017, 3025, 3034, 3037, 3041, 3052, 3060, 3063, 3070, 3080, 3082, 3089, 3095, 3125, 3127, 3137, 3148, 3232, 3485, 3499, 3515, 3589, 3616
Zero-point energy: 242.0 kcal/mol
Entropy at 298.15 K (vibrations below 60 cm^-1 counted as 60): 589.2 J/(mol K)
Rotational constants (GHz): 0.475, 0.272, 0.238

### C=C[C@H]1CCC[C@H]2CCN(C=C)[C@@]21CN[C@@H]1CN[C@H]2CNCC[C@@H]12, C20H34N4

Vibrational wavenumbers, cm⁻¹: 26, 42, 46, 73, 92, 98, 105, 123, 139, 147, 163, 190, 209, 222, 236, 255, 276, 287, 292, 312, 336, 346, 357, 365, 389, 413, 428, 454, 477, 492, 509, 517, 570, 581, 602, 624, 631, 660, 670, 689, 736, 751, 772, 789, 806, 817, 830, 842, 860, 879, 891, 898, 902, 917, 928, 933, 942, 952, 966, 975, 976, 984, 995, 997, 1017, 1037, 1039, 1047, 1050, 1059, 1072, 1075, 1088, 1097, 1107, 1124, 1135, 1143, 1154, 1166, 1171, 1180, 1183, 1186, 1208, 1219, 1225, 1242, 1247, 1253, 1257, 1269, 1289, 1294, 1309, 1314, 1315, 1322, 1331, 1334, 1341, 1344, 1349, 1352, 1352, 1362, 1368, 1377, 1379, 1382, 1386, 1389, 1398, 1402, 1405, 1415, 1423, 1457, 1464, 1470, 1481, 1483, 1486, 1495, 1497, 1500, 1503, 1508, 1513, 1515, 1520, 1536, 1658, 1681, 2950, 2984, 2991, 2999, 3001, 3005, 3018, 3021, 3021, 3023, 3026, 3033, 3036, 3038, 3038, 3059, 3070, 3072, 3074, 3079, 3080, 3082, 3084, 3088, 3111, 3150, 3166, 3173, 3237, 3248, 3266, 3496, 3530, 3538
Zero-point energy: 332.1 kcal/mol
Entropy at 298.15 K (vibrations below 60 cm^-1 counted as 60): 639.2 J/(mol K)
Rotational constants (GHz): 0.443, 0.152, 0.140

### C=C[C@H]1CCC[C@H]2CCN(C=C)[C@@]21CN[C@@H]1CN[C@@H]2CNCC[C@H]21, C20H34N4

Vibrational wavenumbers, cm⁻¹: 18, 22, 32, 54, 61, 75, 91, 113, 149, 173, 183, 202, 212, 217, 225, 250, 265, 284, 304, 318, 338, 345, 346, 364, 407, 422, 426, 458, 474, 491, 503, 512, 525, 565, 584, 612, 621, 626, 652, 673, 705, 752, 768, 779, 804, 821, 843, 850, 866, 888, 891, 904, 919, 920, 932, 935, 950, 972, 980, 982, 985, 990, 991, 1000, 1010, 1016, 1026, 1029, 1054, 1083, 1086, 1101, 1108, 1124, 1131, 1135, 1141, 1141, 1162, 1166, 1174, 1178, 1179, 1184, 1195, 1212, 1220, 1240, 1244, 1252, 1262, 1272, 1286, 1289, 1302, 1312, 1318, 1320, 1326, 1330, 1336, 1341, 1349, 1351, 1356, 1368, 1373, 1373, 1378, 1383, 1386, 1386, 1391, 1400, 1409, 1416, 1424, 1459, 1464, 1472, 1480, 1483, 1492, 1493, 1495, 1496, 1499, 1504, 1505, 1511, 1522, 1535, 1666, 1680, 2925, 2949, 2973, 2980, 2993, 2997, 3005, 3015, 3017, 3021, 3024, 3028, 3030, 3042, 3050, 3064, 3068, 3074, 3078, 3083, 3089, 3093, 3097, 3109, 3114, 3153, 3174, 3194, 3233, 3240, 3268, 3473, 3504, 3516
Zero-point energy: 331.8 kcal/mol
Entropy at 298.15 K (vibrations below 60 cm^-1 counted as 60): 647.1 J/(mol K)
Rotational constants (GHz): 0.372, 0.162, 0.142

### C=C[C@H]1CCC[C@H]2N[C@H](C(=O)Nc3ccccc3)N[C@H]12, C16H21N3O

Vibrational wavenumbers, cm⁻¹: 20, 28, 44, 60, 75, 80, 122, 161, 182, 224, 248, 264, 299, 332, 350, 356, 358, 398, 414, 456, 468, 496, 519, 543, 579, 608, 615, 626, 677, 695, 698, 718, 768, 806, 827, 847, 849, 861, 872, 888, 918, 922, 933, 936, 950, 977, 985, 1001, 1005, 1016, 1018, 1045, 1051, 1066, 1089, 1097, 1107, 1113, 1140, 1150, 1173, 1176, 1188, 1193, 1198, 1230, 1240, 1267, 1269, 1271, 1291, 1305, 1319, 1324, 1338, 1344, 1356, 1358, 1371, 1375, 1380, 1394, 1410, 1446, 1467, 1470, 1484, 1492, 1494, 1506, 1534, 1578, 1643, 1654, 1694, 1748, 2954, 2991, 3010, 3022, 3023, 3031, 3048, 3083, 3085, 3089, 3135, 3145, 3168, 3185, 3195, 3209, 3236, 3250, 3498, 3503, 3544
Zero-point energy: 222.1 kcal/mol
Entropy at 298.15 K (vibrations below 60 cm^-1 counted as 60): 561.4 J/(mol K)
Rotational constants (GHz): 0.677, 0.167, 0.152

### C=C[C@H]1CCC[C@H]2N[C@@H](C(=O)Nc3ccccc3)N[C@@H]12, C16H21N3O

Vibrational wavenumbers, cm⁻¹: 19, 28, 35, 62, 84, 87, 145, 150, 199, 208, 240, 250, 290, 309, 339, 348, 379, 409, 414, 445, 489, 500, 520, 550, 586, 615, 625, 660, 694, 702, 718, 740, 761, 768, 796, 838, 849, 852, 867, 905, 916, 920, 921, 933, 941, 958, 984, 1000, 1005, 1010, 1018, 1027, 1036, 1051, 1064, 1069, 1078, 1105, 1110, 1131, 1151, 1172, 1175, 1197, 1200, 1231, 1254, 1268, 1269, 1294, 1300, 1321, 1331, 1338, 1340, 1342, 1353, 1357, 1364, 1380, 1389, 1401, 1417, 1430, 1455, 1458, 1479, 1490, 1496, 1504, 1533, 1576, 1642, 1654, 1691, 1760, 2942, 2992, 3016, 3016, 3033, 3050, 3065, 3081, 3084, 3098, 3125, 3155, 3165, 3185, 3194, 3208, 3241, 3248, 3536, 3547, 3576
Zero-point energy: 222.0 kcal/mol
Entropy at 298.15 K (vibrations below 60 cm^-1 counted as 60): 558.8 J/(mol K)
Rotational constants (GHz): 0.564, 0.202, 0.181